Relaxed molecules: calculated positions (Å); atoms in no particular order

Positions:
H1 0.472 -1.292 -1.332
H2 -0.890 0.442 0.799
C3 0.928 -0.402 -0.911
H4 2.734 -2.733 2.300
C5 1.899 -0.519 -0.005
H6 3.500 -1.891 0.255
H7 0.941 1.734 -0.931
H8 1.934 -2.641 -0.047
C9 -1.306 1.247 0.181
H10 1.323 -1.932 2.197
H11 -0.846 2.183 0.531
N12 2.303 -1.892 1.943
C13 2.435 -1.825 0.487
H14 -3.369 1.014 -1.621
C15 -2.784 1.311 0.373
C16 0.396 0.908 -1.402
C17 -3.681 1.178 -0.600
H18 2.335 0.372 0.437
H19 -4.739 1.231 -0.390
O20 -0.997 1.041 -1.176
H21 0.519 0.990 -2.482
H22 -3.107 1.477 1.395

SMILES: C=CCOC/C=C/CN


Positions:
C1 0.658 -1.524 -0.171
H2 1.034 -1.198 -2.332
H3 1.253 -1.761 0.702
N4 -1.734 1.937 0.636
C5 1.179 0.921 0.400
C6 -0.836 -3.430 0.372
H7 -2.591 2.431 0.423
C8 -0.503 -2.395 -0.401
H9 -1.690 1.841 1.642
H10 2.465 -0.832 -1.261
H11 -0.422 0.253 -0.906
C12 1.394 -0.943 -1.346
H13 1.278 2.753 1.385
H14 -1.116 -2.154 -1.264
H15 -1.704 -4.035 0.156
C16 0.533 -0.045 -0.500
H17 -0.625 3.766 0.436
H18 2.115 0.601 0.848
H19 -0.247 -3.693 1.240
C20 0.708 2.136 0.702
C21 -0.575 2.708 0.164
H22 -0.573 2.661 -0.927

SMILES: C=C[C@H]1C[C@@H]1/C=C\CN


Positions:
C1 1.155 -0.878 2.713
H2 0.421 -0.560 3.458
N3 -0.328 0.037 1.023
C4 0.910 -2.901 1.209
C5 -2.456 1.223 -4.451
C6 -2.349 0.320 -3.260
H7 2.697 3.121 1.711
H8 -3.290 0.907 -5.065
C9 -1.334 0.123 -1.166
O10 -1.559 0.876 -2.313
H11 1.756 -0.284 0.737
C12 1.053 0.053 1.511
H13 -2.574 2.257 -4.138
H14 0.788 1.911 2.651
H15 2.136 -0.743 3.174
H16 0.784 -3.968 1.101
H17 3.083 1.675 0.627
H18 -0.724 -0.892 1.074
C19 -0.543 0.631 -0.221
C20 0.958 -2.338 2.416
H21 0.995 -2.324 0.297
C22 1.422 1.453 1.901
H23 -1.536 1.151 -5.028
O24 -2.868 -0.759 -3.150
H25 0.868 -2.978 3.287
H26 -1.858 -0.818 -1.116
H27 -0.057 1.587 -0.373
C28 2.453 2.120 1.387

SMILES: C=CC[C@H](C=C)N/C=C/OC(C)=O


Positions:
H1 -0.221 -2.393 2.392
H2 1.672 1.293 -0.418
C3 0.030 1.637 -1.695
H4 -0.423 2.224 0.298
H5 0.846 -1.665 -0.382
H6 3.645 -0.163 2.411
C7 -2.133 1.163 -0.494
H8 -2.704 1.095 -1.419
H9 -2.786 1.526 0.301
C10 -0.341 -2.042 1.370
C11 0.990 -2.070 0.620
H12 1.937 0.905 -2.206
C13 -0.937 2.118 -0.658
S14 -1.035 -0.383 1.496
C15 -1.659 -0.231 -0.163
C16 2.891 -0.705 1.897
C17 1.279 1.262 -1.426
H18 1.304 -3.109 0.506
H19 -1.072 -2.663 0.856
O20 -1.651 -1.144 -0.951
H21 -0.342 1.568 -2.712
H22 -1.328 3.099 -0.932
C23 2.040 -1.324 1.308

SMILES: C#CCCSC(=O)CCC=C


Positions:
C1 -1.265 -1.376 0.940
H2 0.742 -1.405 -1.657
H3 -1.953 0.926 2.233
F4 3.305 1.626 -0.087
H5 -1.274 2.107 0.983
H6 -0.311 -1.881 1.093
H7 -1.841 -1.437 1.861
H8 1.488 1.440 0.707
C9 0.861 -0.548 -1.007
H10 -0.147 1.355 -0.875
H11 -1.796 -1.922 0.159
F12 2.865 0.341 1.622
C13 2.348 0.822 0.457
C14 -1.426 0.005 -1.859
H15 -2.270 0.716 -1.854
O16 -1.402 -0.927 -2.621
C17 -1.449 1.084 1.290
H18 2.895 -0.957 -0.669
C19 -1.048 0.053 0.544
C20 -0.374 0.288 -0.799
C21 2.053 -0.309 -0.462

SMILES: C=C(C)[C@H](C=O)/C=C\C(F)F


Positions:
H1 2.117 1.392 1.512
C2 0.660 -0.236 -0.026
C3 -0.178 -1.187 -0.840
H4 -1.673 -2.102 -0.083
H5 0.442 -1.606 -1.639
O6 -0.866 0.495 -2.361
H7 2.031 -0.806 3.710
C8 2.216 0.197 3.347
H9 0.264 -1.096 1.843
C10 1.621 0.608 2.073
C11 -1.896 1.276 -2.987
C12 0.784 -0.320 1.297
O13 -2.471 -0.630 -1.262
H14 -1.379 1.954 -3.655
O15 1.072 1.049 3.325
O16 -0.716 -2.227 -0.073
H17 3.132 0.667 3.680
C18 -1.309 -0.421 -1.504
H19 -2.573 0.630 -3.538
H20 -2.454 1.825 -2.234
H21 1.174 0.538 -0.585

SMILES: COC(=O)[C@H](O)/C=C/[C@@H]1CO1


Positions:
C1 -0.847 -1.398 1.920
H2 2.189 1.198 -3.079
C3 3.378 1.900 0.638
C4 -0.443 -0.444 0.983
S5 1.976 2.094 -0.462
H6 -3.496 0.739 0.073
H7 1.968 -0.196 -5.073
H8 3.049 1.466 1.577
H9 1.255 -1.561 -4.050
O10 0.914 2.787 0.310
N11 -4.546 -1.023 1.749
H12 -2.539 -2.335 2.879
C13 1.457 0.385 -0.536
C14 -3.114 -0.817 1.486
H15 4.120 1.265 0.156
O16 1.841 -0.601 1.574
O17 -4.852 -1.871 2.574
C18 1.778 0.201 -3.007
C19 -2.193 -1.599 2.172
H20 0.929 -1.275 -1.679
O21 -5.340 -0.336 1.126
H22 3.772 2.903 0.790
C23 1.016 -0.248 0.755
H24 -1.066 1.091 -0.385
C25 1.356 -0.276 -1.701
H26 -0.094 -1.971 2.440
C27 1.661 -0.559 -4.103
C28 -2.741 0.148 0.566
C29 -1.388 0.329 0.309

SMILES: C=C/C=C(/C(=O)c1ccc([N+](=O)[O-])cc1)[S@](C)=O


Positions:
C1 0.665 0.468 0.630
C2 -1.375 1.852 0.953
C3 -0.095 1.602 1.238
C4 1.177 -0.672 1.550
H5 1.579 2.849 1.726
H6 2.180 -0.588 1.963
H7 -1.895 2.682 1.411
H8 0.567 -2.636 0.596
C9 -0.027 -0.607 -0.233
H10 -1.932 1.240 0.258
H11 0.466 -0.855 2.356
H12 1.520 0.869 0.073
C13 -1.689 -1.713 -3.160
H14 1.028 1.837 3.048
H15 -2.304 -0.835 -3.310
H16 0.938 -0.193 -2.087
H17 -1.032 -0.794 0.154
C18 -0.573 -1.654 -2.433
C19 0.687 2.442 2.206
H20 -2.013 -2.633 -3.625
H21 0.018 -2.556 -2.302
H22 0.092 3.267 2.591
H23 1.845 -1.731 -0.243
H24 -0.707 0.426 -1.996
C25 -0.074 -0.426 -1.739
C26 0.948 -1.643 0.373

SMILES: C=CC[C@H]1CC[C@@H]1C(=C)C